**Heats of reaction, computed (gas phase, 298.15 K, ±0.7 kcal/mol)**

| reaction | type | heat of reaction (kcal/mol) |
| --- | --- | --- |
| CC(=O)C1CC(S(C)(=O)=O)OC1=O + hydrogen, [H][H] = CC(O)C1CC(S(C)(=O)=O)OC1=O | hydrogenation of the C=O bond | -16.1 |
| C#CC(CS)C(=O)NCC(N)=O + chlorine, ClCl = C#CC(Cl)(CS)C(=O)NCC(N)=O + hydrogen chloride, Cl | chlorination of a saturated carbon | -24.8 |
| N#Cc1ccc2cc(O)oc2c1 + chlorine, ClCl = N#Cc1cc2oc(O)cc2cc1Cl + hydrogen chloride, Cl | chlorination of the aromatic ring | -26.7 |
| COC(=O)CC(C)CC=O + water, O = CC(CC=O)CC(=O)O + methanol, CO | hydrolysis of the C(=O)-O bond | 4.7 |
| OCC1CSCS1 + chlorine, ClCl = OCC1SCSC1Cl + hydrogen chloride, Cl | chlorination of a saturated carbon | -28.5 |
| CSc1ccc(OP(=O)(O)O)o1 + chlorine, ClCl = CSc1cc(Cl)c(OP(=O)(O)O)o1 + hydrogen chloride, Cl | chlorination of the aromatic ring | -24.1 |
| FC=C([SiH3])C1CC1 + chlorine, ClCl = FC=C([SiH3])C1CC1Cl + hydrogen chloride, Cl | chlorination of a saturated carbon | -27.7 |
| C#CCC(=O)OCC(N)=O + methane, C = ethylacetylene, C#CCC + NC(=O)COC=O | exchange of groups with methane | 7.3 |